Calculated positions (Å) and forces (eV/Å, ±0.009), distorted molecules. Atoms in the order of the SMILES, hydrogens last

**CC(=O)OCNC(=O)CC=[N+]=[N-]**

Energy above the relaxed shape: 1.998 eV

atom,x (Å),y (Å),z (Å),Fx (eV/Å),Fy (eV/Å),Fz (eV/Å)
C1,-3.400,1.264,-1.381,-3.823,-1.347,-0.903
C2,-2.031,1.223,-1.341,7.403,10.587,6.123
O3,-1.352,2.334,-0.705,-3.517,-5.034,-2.852
O4,-1.266,0.365,-1.778,0.546,-4.436,-2.426
C5,0.170,0.471,-1.717,0.568,0.503,0.496
N6,0.674,0.382,-0.391,-0.148,0.005,-0.238
C7,1.010,-0.822,0.164,0.027,-0.094,-0.015
O8,1.037,-1.857,-0.469,-0.025,0.012,0.000
C9,1.321,-0.758,1.649,0.012,-0.003,-0.004
C10,2.158,-1.920,2.074,-0.003,-0.008,-0.012
N11,3.118,-1.738,2.922,0.042,0.019,0.027
N12,3.960,-1.560,3.673,-0.041,-0.015,-0.027
H13,-3.897,2.039,-0.808,0.587,0.021,0.034
H14,-3.665,1.354,-2.432,-0.453,-0.100,-0.115
H15,-3.713,0.278,-1.045,-0.667,-0.163,-0.087
H16,0.461,1.419,-2.158,-0.208,-0.003,0.037
H17,0.535,-0.373,-2.288,-0.155,-0.069,0.024
H18,0.561,1.189,0.197,-0.141,0.102,-0.062
H19,1.820,0.181,1.889,-0.001,0.012,0.003
H20,0.354,-0.744,2.164,-0.005,0.011,-0.004
H21,2.034,-2.912,1.678,0.003,0.002,0.004

**CP(C)C[C@@H](CN)CC#N**

Energy above the relaxed shape: 2.265 eV

atom,x (Å),y (Å),z (Å),Fx (eV/Å),Fy (eV/Å),Fz (eV/Å)
C1,1.874,-1.772,0.705,-4.289,9.554,2.058
P2,0.412,-1.793,-0.388,-1.222,0.861,1.592
C3,-0.502,-3.126,0.535,4.309,-0.615,-3.049
C4,-0.587,-0.270,0.389,-0.859,-4.848,0.884
C5,0.005,0.985,0.152,1.348,4.765,-1.199
C6,0.301,1.337,-1.364,3.239,-2.637,3.140
N7,-0.806,1.053,-2.091,-3.382,0.241,-5.154
C8,-0.958,2.052,0.682,-1.030,2.009,0.611
C9,-0.392,3.472,0.732,-0.245,-1.280,-1.017
N10,0.057,4.531,0.580,-0.110,-0.243,0.335
H11,2.458,-2.450,0.497,5.722,-7.427,-1.706
H12,2.487,-0.835,0.366,-1.043,-1.285,0.695
H13,1.684,-1.619,1.812,0.063,-0.468,-1.309
H14,0.110,-4.027,0.276,-0.782,0.420,0.375
H15,-1.407,-3.189,0.119,-3.581,-0.587,-1.401
H16,-0.529,-2.998,1.531,-0.064,0.595,3.490
H17,-1.617,-0.381,-0.011,0.534,0.235,0.069
H18,-0.669,-0.433,1.509,0.098,-0.121,-1.148
H19,0.943,1.114,0.691,0.161,-0.191,0.074
H20,1.191,0.688,-1.595,-0.379,0.447,-0.113
H21,0.639,2.333,-1.475,0.025,1.120,0.054
H22,-0.744,1.519,-3.044,-0.288,-0.495,1.685
H23,-0.970,0.082,-2.387,0.520,0.361,0.862
H24,-1.889,2.090,0.007,1.308,-0.078,1.124
H25,-1.248,1.886,1.750,-0.054,-0.333,-0.953